Calculated electron affinities of radicals (gas phase, 298.15 K, machine-learned potential, ±2 kJ/mol)

radical: anion; electron affinity (kJ/mol)
- [NH]C(CCN)CCO: [NH-]C(CCN)CCO; 171
- NCCC(N)CC[O]: NCCC(N)CC[O-]; 221
- [O]Cc1ccc(S)cc1: [O-]Cc1ccc(S)cc1; 223
- OCc1ccc([S])cc1: OCc1ccc([S-])cc1; 243